Calculated positions (Å), relaxed molecules. Atoms in the order of the SMILES, hydrogens last

atom x y z
O1 -0.85 2.83 -0.26
C2 -0.85 2.23 0.79
O3 -1.33 2.77 1.92
C4 -0.32 0.84 0.99
C5 -0.04 0.15 -0.33
O6 0.94 0.84 -1.08
C7 0.50 -1.25 -0.09
O8 -0.48 -1.94 0.66
C9 0.77 -1.93 -1.42
Br10 1.45 -3.73 -1.12
H11 -1.62 3.66 1.70
H12 -1.04 0.27 1.59
H13 0.60 0.92 1.58
H14 -0.97 0.07 -0.90
H15 0.58 1.72 -1.24
H16 1.44 -1.17 0.46
H17 -0.20 -2.86 0.73
H18 1.53 -1.40 -1.99
H19 -0.14 -2.04 -2.00

Bonds of each atom but hydrogen, with their lengths:
O1: C2 1.21
C2: O1 1.21, O3 1.34, C4 1.50
O3: C2 1.34, H11 0.96
C4: C2 1.50, C5 1.52, H12 1.10, H13 1.10
C5: C4 1.52, O6 1.41, C7 1.52, H14 1.09
O6: C5 1.41, H15 0.96
C7: C5 1.52, O8 1.41, C9 1.52, H16 1.09
O8: C7 1.41, H17 0.96
C9: C7 1.52, Br10 1.95, H18 1.09, H19 1.08
Br10: C9 1.95

Double bond: O1=C2

SMILES: O=C(O)C[C@@H](O)[C@@H](O)CBr


atom x y z
C1 3.42 0.27 -0.95
C2 2.54 -0.01 -0.18
C3 1.44 -0.34 0.73
C4 0.10 -0.04 0.08
O5 -0.90 -0.39 1.02
C6 -2.18 -0.19 0.63
C7 -2.58 0.30 -0.54
Cl8 -4.27 0.49 -0.86
H9 4.21 0.52 -1.62
H10 1.53 0.23 1.65
H11 1.48 -1.40 0.99
H12 0.03 1.03 -0.17
H13 -0.02 -0.62 -0.84
H14 -2.88 -0.48 1.40
H15 -1.93 0.61 -1.35

Bonds of each atom but hydrogen, with their lengths:
C1: C2 1.20, H9 1.07
C2: C1 1.20, C3 1.47
C3: C2 1.47, C4 1.52, H10 1.09, H11 1.09
C4: C3 1.52, O5 1.42, H12 1.10, H13 1.09
O5: C4 1.42, C6 1.35
C6: O5 1.35, C7 1.33, H14 1.08
C7: C6 1.33, Cl8 1.73, H15 1.08
Cl8: C7 1.73

Double bond: C6=C7
Triple bond: C1#C2

SMILES: C#CCCO/C=C/Cl


atom x y z
C1 0.19 -3.72 -1.84
C2 -1.15 -3.72 -1.15
O3 -2.14 -4.20 -1.65
C4 -1.21 -3.05 0.21
C5 -1.41 -1.57 0.02
C6 -0.52 -0.64 0.37
C7 -0.72 0.78 0.16
C8 0.17 1.72 0.52
C9 -0.05 3.14 0.30
C10 0.76 4.15 0.65
C11 2.05 4.00 1.38
Cl12 3.42 4.48 0.31
H13 0.62 -2.72 -1.82
H14 0.87 -4.38 -1.31
H15 0.08 -4.05 -2.87
H16 -0.28 -3.22 0.76
H17 -2.05 -3.48 0.76
H18 -2.34 -1.27 -0.44
H19 0.41 -0.94 0.84
H20 -1.65 1.08 -0.32
H21 1.09 1.41 1.00
H22 -0.97 3.39 -0.22
H23 0.48 5.16 0.40
H24 2.25 2.99 1.70
H25 2.10 4.67 2.23

Bonds of each atom but hydrogen, with their lengths:
C1: C2 1.51, H13 1.09, H14 1.09, H15 1.09
C2: C1 1.51, O3 1.21, C4 1.52
O3: C2 1.21
C4: C2 1.52, C5 1.51, H16 1.09, H17 1.09
C5: C4 1.51, C6 1.33, H18 1.08
C6: C5 1.33, C7 1.45, H19 1.08
C7: C6 1.45, C8 1.34, H20 1.09
C8: C7 1.34, C9 1.45, H21 1.08
C9: C8 1.45, C10 1.34, H22 1.09
C10: C9 1.34, C11 1.49, H23 1.08
C11: C10 1.49, Cl12 1.80, H24 1.08, H25 1.08
Cl12: C11 1.80

Double bonds: C2=O3, C5=C6, C7=C8, C9=C10

SMILES: CC(=O)C/C=C/C=C/C=C\CCl


atom x y z
C1 1.27 2.94 1.06
C2 0.54 1.83 0.93
C3 0.98 0.78 0.03
C4 0.44 -0.43 -0.24
C5 1.15 -1.27 -1.23
O6 0.79 -2.35 -1.63
S7 -0.98 -1.12 0.58
C8 -2.04 -1.60 -0.74
O9 -1.64 -0.08 1.30
O10 -0.53 -2.29 1.26
H11 0.97 3.74 1.72
H12 2.19 3.08 0.50
H13 -0.38 1.68 1.48
H14 1.90 1.00 -0.51
H15 2.09 -0.82 -1.59
H16 -1.53 -2.34 -1.35
H17 -2.32 -0.72 -1.31
H18 -2.91 -2.03 -0.26

Bonds of each atom but hydrogen, with their lengths:
C1: C2 1.33, H11 1.08, H12 1.09
C2: C1 1.33, C3 1.45, H13 1.08
C3: C2 1.45, C4 1.35, H14 1.09
C4: C3 1.35, C5 1.48, S7 1.78
C5: C4 1.48, O6 1.21, H15 1.10
O6: C5 1.21
S7: C4 1.78, C8 1.76, O9 1.43, O10 1.43
C8: S7 1.76, H16 1.09, H17 1.09, H18 1.08
O9: S7 1.43
O10: S7 1.43

Double bonds: C1=C2, C3=C4, C5=O6, S7=O9, S7=O10

SMILES: C=C/C=C(/C=O)S(C)(=O)=O


atom x y z
C1 -1.25 1.54 -0.84
O2 -0.17 0.64 -0.69
C3 -0.40 -0.38 0.20
C4 0.66 -1.46 0.01
N5 2.03 -0.99 0.10
N6 -0.34 0.01 1.65
O7 0.05 1.13 1.84
H8 -0.97 2.26 -1.60
H9 -1.46 2.07 0.09
H10 -2.15 1.01 -1.16
H11 -1.41 -0.82 0.09
H12 0.51 -1.89 -0.98
H13 0.51 -2.25 0.74
H14 2.25 -0.69 1.04
H15 2.15 -0.18 -0.50

Bonds of each atom but hydrogen, with their lengths:
C1: O2 1.41, H8 1.08, H9 1.09, H10 1.09
O2: C1 1.41, C3 1.37
C3: O2 1.37, C4 1.53, N6 1.50, H11 1.11
C4: C3 1.53, N5 1.45, H12 1.09, H13 1.09
N5: C4 1.45, H14 1.01, H15 1.02
N6: C3 1.50, O7 1.20
O7: N6 1.20

Double bond: N6=O7

SMILES: CO[C@@H](CN)N=O


atom x y z
C1 0.00 1.19 2.58
C2 0.39 0.43 1.56
C3 -0.52 -0.35 0.68
C4 -0.07 -1.75 0.21
C5 -0.73 -1.48 -1.16
C6 -0.67 0.03 -0.83
B7 0.52 0.83 -1.48
O8 1.11 0.36 -2.61
O9 0.97 2.02 -0.99
H10 0.71 1.74 3.18
H11 -1.04 1.26 2.86
H12 1.45 0.38 1.31
H13 -1.51 -0.40 1.14
H14 1.01 -1.79 0.11
H15 -0.41 -2.61 0.79
H16 -1.76 -1.85 -1.18
H17 -0.21 -1.82 -2.05
H18 -1.59 0.59 -1.04
H19 1.79 0.95 -2.93
H20 0.56 2.26 -0.15

Bonds of each atom but hydrogen, with their lengths:
C1: C2 1.33, H10 1.08, H11 1.08
C2: C1 1.33, C3 1.49, H12 1.09
C3: C2 1.49, C4 1.54, C6 1.56, H13 1.09
C4: C3 1.54, C5 1.54, H14 1.09, H15 1.09
C5: C4 1.54, C6 1.55, H16 1.09, H17 1.09
C6: C3 1.56, C5 1.55, B7 1.57, H18 1.10
B7: C6 1.57, O8 1.36, O9 1.36
O8: B7 1.36, H19 0.96
O9: B7 1.36, H20 0.97

Double bond: C1=C2

SMILES: C=C[C@@H]1CC[C@@H]1B(O)O